Isomers, computed (isolated molecules, 298.15 K):

**C10H10N4O4S (±3 kJ/mol)**

| isomer | ΔH relative to the lowest isomer listed (kJ/mol) |
| --- | --- |
| CS(=O)(=O)c1[nH]nc2cc(/C=N/O)cc(C(N)=O)c12 | 0 |
| Cc1cccc(C(=O)Oc2nn[nH]n2)c1S(C)(=O)=O | 9 |

**C13H25NS (±1 kJ/mol)**

| isomer | ΔH relative to the lowest isomer listed (kJ/mol) |
| --- | --- |
| CCC(C)(C)[C@H]1CC[C@@H]2NCS[C@@H]2CC1 | 0 |
| CCC(C)(C)[C@@H]1CC[C@@H]2NCS[C@H]2CC1 | 1 |
| CCC(C)(C)[C@@H]1CC[C@H]2NCS[C@@H]2CC1 | 2 |
| CCC(C)(C)[C@@H]1CC[C@@H]2NCS[C@@H]2CC1 | 9 |

**C6H9NO3 (±0.8 kJ/mol)**

| isomer | ΔH relative to the lowest isomer listed (kJ/mol) |
| --- | --- |
| COC(=O)C/C=C\C(N)=O | 0 |
| COC(=O)C/C=C/C(N)=O | 2 |

**C7H8BrFN2O2 (±1 kJ/mol)**

| isomer | ΔH relative to the lowest isomer listed (kJ/mol) |
| --- | --- |
| COC(=O)[C@@]1(C#N)CN[C@@](F)(Br)C1 | 0 |
| COC(=O)[C@@]1(C#N)CN[C@](F)(Br)C1 | 0 |